Vibrations, calculated (gas phase, harmonic):

Clc1ccc(C[P@H]c2cccs2)cc1, C11H10ClPS:

Harmonic vibrations (cm^-1): 23, 39, 52, 88, 90, 157, 208, 254, 272, 336, 366, 397, 413, 421, 492, 514, 582, 620, 642, 645, 692, 709, 718, 749, 760, 828, 837, 844, 851, 864, 880, 919, 956, 960, 977, 1032, 1035, 1079, 1105, 1116, 1119, 1159, 1196, 1219, 1252, 1256, 1311, 1337, 1368, 1438, 1447, 1462, 1530, 1542, 1620, 1645, 2402, 3046, 3101, 3172, 3180, 3202, 3210, 3211, 3222, 3250
Zero-point energy: 463.1 kJ/mol
Entropy at 298.15 K (vibrations below 60 cm^-1 counted as 60): 482.9 J/(mol K)
Rotational constants (GHz): 0.789, 0.346, 0.278

FC(F)(F)C[P@H]C(F)(F)F, C3H3F6P:

Harmonic vibrations (cm^-1): 28, 46, 94, 101, 164, 277, 284, 358, 365, 443, 527, 534, 542, 550, 655, 725, 754, 793, 854, 866, 962, 1101, 1165, 1174, 1177, 1201, 1270, 1301, 1344, 1469, 2440, 3086, 3153
Zero-point energy: 178.2 kJ/mol
Entropy at 298.15 K (vibrations below 60 cm^-1 counted as 60): 421.7 J/(mol K)
Rotational constants (GHz): 2.450, 0.531, 0.519

FC(F)(F)C[P@H]Cl, C2H3ClF3P:

Harmonic vibrations (cm^-1): 31, 88, 125, 197, 343, 360, 522, 539, 543, 650, 728, 792, 860, 876, 971, 1096, 1164, 1263, 1292, 1335, 1465, 2415, 3084, 3149
Zero-point energy: 142.9 kJ/mol
Entropy at 298.15 K (vibrations below 60 cm^-1 counted as 60): 372.5 J/(mol K)
Rotational constants (GHz): 4.202, 0.812, 0.780